Reaction enthalpies from bond strengths (calculated, gas phase, 298.15 K, bond dissociation enthalpies in kcal/mol, from a machine-learned potential, ±0.5 kcal/mol)

CC(=O)NCC=C[N+](=O)[O-] + [H][H] -> C + O=CNCC=C[N+](=O)[O-]
Broken: C-C in CC(=O)NCC=C[N+](=O)[O-] 89.4, H-H in [H][H] 104.1
Formed: C-H in C 104.7, C-H in O=CNCC=C[N+](=O)[O-] 94.4
ΔH = 193.5 - 199.1 = -5.6 kcal/mol